A distorted molecule, calculated positions (Å), displacements from the relaxed shape (Å), forces (eV/Å, ±0.009) and work on the way back, half of force times distance (eV). Atoms in the order of the SMILES, hydrogens last

**C=C(COC)CO/C=C/P(C)C**

C1: at (-1.30, -2.65, -1.98); moved by (-0.03, 0.02, -0.03); force (3.08, -7.73, 2.00); work (0.15)
C2: at (-1.38, -1.44, -1.73); moved by (-0.02, -0.07, -0.03); force (0.38, 7.78, 1.62); work (0.30)
C3: at (-2.15, -0.39, -2.54); moved by (0.02, 0.05, 0.01); force (-0.28, -2.37, 0.42); work (0.06)
O4: at (-1.47, 0.70, -2.97); moved by (-0.05, 0.03, 0.06); force (1.72, 1.87, 0.05); work (0.01)
C5: at (-0.54, 0.30, -3.91); moved by (-0.09, 0.02, 0.07); force (0.39, 0.12, -4.23); work (0.16)
C6: at (-0.67, -0.75, -0.58); moved by (0.01, -0.05, -0.04); force (-4.27, 0.42, 0.73); work (0.05)
O7: at (-0.06, -1.63, 0.20); moved by (-0.09, 0.02, -0.03); force (0.63, -4.22, 1.39); work (0.09)
C8: at (0.58, -1.26, 1.28); moved by (-0.11, -0.09, -0.02); force (3.19, 2.31, 3.15); work (0.31)
C9: at (0.77, 0.04, 1.73); moved by (0.01, -0.05, 0.00); force (-0.60, -0.16, -0.31); work (0.00)
P10: at (1.78, 0.32, 3.34); moved by (0.06, -0.13, 0.12); force (-0.88, 2.65, -3.21); work (0.39)
C11: at (0.48, 1.35, 4.08); moved by (0.00, -0.08, -0.07); force (1.45, 3.06, 1.98); work (0.19)
C12: at (2.75, 1.94, 2.60); moved by (0.01, 0.09, 0.01); force (1.86, -3.55, 1.38); work (0.14)
H13: at (-0.60, -3.42, -1.24); moved by (0.11, -0.09, 0.07); force (-2.18, 2.41, -2.16); work (0.30)
H14: at (-1.76, -3.13, -2.77); moved by (0.02, -0.03, 0.04); force (-0.76, -0.64, -1.25); work (0.02)
H15: at (-3.00, -0.06, -2.01); moved by (-0.02, -0.06, -0.04); force (-0.94, 0.46, 0.81); work (0.02)
H16: at (-2.44, -0.86, -3.42); moved by (0.17, 0.14, -0.03); force (-1.19, -1.29, -1.29); work (0.17)
H17: at (0.08, 1.11, -4.34); moved by (0.04, -0.08, -0.02); force (-0.97, 0.44, 0.47); work (0.04)
H18: at (-1.04, -0.20, -4.93); moved by (-0.12, 0.02, -0.10); force (0.96, 0.90, 2.75); work (0.19)
H19: at (0.26, -0.32, -3.57); moved by (-0.03, 0.07, -0.03); force (-0.01, -1.21, 0.72); work (0.05)
H20: at (-1.40, -0.09, 0.02); moved by (0.02, 0.10, -0.06); force (0.26, -1.09, -0.57); work (0.03)
H21: at (0.02, -0.06, -0.78); moved by (0.01, -0.13, 0.13); force (2.66, 2.89, -2.14); work (0.31)
H22: at (1.26, -2.02, 1.89); moved by (0.07, -0.05, 0.07); force (-2.02, 0.93, -1.83); work (0.16)
H23: at (0.26, 1.00, 1.26); moved by (0.01, 0.10, 0.05); force (1.03, -2.12, 0.92); work (0.08)
H24: at (0.90, 1.83, 5.04); moved by (-0.05, -0.05, 0.01); force (-0.36, -0.69, -1.34); work (-0.02)
H25: at (0.04, 2.25, 3.56); moved by (-0.01, 0.02, 0.02); force (0.80, -0.91, -0.32); work (0.02)
H26: at (-0.34, 0.85, 4.44); moved by (-0.02, 0.07, -0.06); force (-1.84, -1.72, 0.66); work (0.06)
H27: at (3.29, 2.35, 3.47); moved by (0.02, 0.04, 0.04); force (-0.11, -0.03, -0.40); work (0.01)
H28: at (3.49, 1.50, 1.88); moved by (0.00, 0.03, -0.01); force (-0.57, 0.58, 0.64); work (-0.01)
H29: at (2.20, 2.69, 2.12); moved by (0.06, 0.08, 0.02); force (-1.41, 0.88, -0.64); work (0.01)

Sum of the work: 3.33 eV. Energy above the relaxed shape: 3.46 eV